Reaction energies, calculated (gas phase, 298.15 K, machine-learned potential, ±0.03 eV)

| reaction | ΔH (eV) | ΔG (eV) |
| --- | --- | --- |
| N=C=NCOc1ccccc1 + O[N+](=O)[O-] ⇌ N=C=NCOc1ccccc1[N+](=O)[O-] + O | -1.045 | -0.982 |
| N=C=NCOc1ccccc1 + ClCl ⇌ N=C=NCOc1ccc(Cl)cc1 + Cl | -1.250 | -1.227 |
| N=C=NCS + ClCl ⇌ N=C=NC(S)Cl + Cl | -1.158 | -1.122 |